Tautomeric equilibria (computed, isolated molecules, 298.15 K, machine-learned potential, ±0.5 kcal/mol):

tautomer A,tautomer B,ΔH (A to B) (kcal/mol),ΔG (A to B) (kcal/mol),B at equilibrium (%)
CC(=O)Nc1c[nH]c(-c2ccccc2)n1,CC(O)=Nc1cnc(-c2ccccc2)[nH]1,13.1,13.8,<1
CC(=O)Nc1c[nH]c(-c2ccccc2)n1,C=C(O)Nc1c[nH]c(-c2ccccc2)n1,25.6,26.2,<1
CC(=O)Nc1c[nH]c(-c2ccccc2)n1,CC(O)=Nc1c[nH]c(-c2ccccc2)n1,6.3,7.2,<1
CC(=O)Nc1c[nH]c(-c2ccccc2)n1,CC(=O)Nc1cnc(-c2ccccc2)[nH]1,2.1,2.1,3
C#CCC(O)=CN(C)C,C#CC=C(O)CN(C)C,-3.5,-3.0,>99
C#CCC(O)=CN(C)C,C#CCC(=O)CN(C)C,-5.1,-5.3,>99
CC(=O)NCNC(=O)OCBr,C=C(O)NCNC(=O)OCBr,25.8,26.5,<1
CC(=O)NCNC(=O)OCBr,CC(O)=NCNC(=O)OCBr,17.0,16.9,<1
CC(=O)NCNC(=O)OCBr,C=C(O)NCN=C(O)OCBr,47.4,48.8,<1
CC(=O)NCNC(=O)OCBr,CC(O)=NCN=C(O)OCBr,31.9,32.5,<1
CSCC(=O)C=CCC(N)=O,CSCC(=O)CC=CC(N)=O,2.0,1.1,14
CSCC(=O)C=CCC(N)=O,CSCC(=O)C=CCC(=N)O,12.9,12.2,<1
CSCC(=O)C=CCC(N)=O,CSC=C(O)C=CCC(=N)O,17.1,16.7,<1
CSCC(=O)C=CCC(N)=O,CSC=C(O)C=CC=C(N)O,22.3,21.7,<1
C=CC1CC(C(C)C)OC1=O,C=CC1=C(O)OC(C(C)C)C1,17.6,17.3,<1
O=C(CF)Nc1cccc([N+](=O)[O-])c1,O=[N+]([O-])c1cccc(N=C(O)CF)c1,14.4,14.0,<1
O=C(CF)Nc1cccc([N+](=O)[O-])c1,O=[N+]([O-])c1cccc(NC(O)=CF)c1,27.6,27.4,<1